## Calculated bonds broken and formed (isolated molecules, 298.15 K, bond dissociation enthalpies in kJ/mol, machine-learned potential, ±2 kJ/mol)

Cc1cscc1F + N → NF + Cc1ccsc1
Broken: F-C in Cc1cscc1F 527, N-H in N 449
Formed: F-N in NF 292, C-H in Cc1ccsc1 482
ΔH = 976 - 774 = 202 kJ/mol

Fc1cscc1Br + ClCl → Fc1c(Br)csc1Cl + Cl
Broken: C-H in Fc1cscc1Br 503, Cl-Cl in ClCl 242
Formed: C-Cl in Fc1c(Br)csc1Cl 411, H-Cl in Cl 431
ΔH = 745 - 842 = -97 kJ/mol